Electron affinities of radicals (calculated, gas phase, 298.15 K, from a machine-learned potential, ±3 kJ/mol):

radical: anion | electron affinity (kJ/mol)
C#Cc1cccc2c1[N]C(c1ccccc1)=C2: C#Cc1cccc2cc(-c3ccccc3)[n-]c12 | 275
[C]#Cc1cccc2cc(-c3ccccc3)[nH]c12: [C-]#Cc1cccc2cc(-c3ccccc3)[nH]c12 | 315